Calculated positions (Å) and forces (kJ/mol/Å, ±0.9), one bond to hydrogen stretched or pressed. Atoms in the order of the SMILES, hydrogens last

molecule	bond	relaxed length (Å)	length (Å)	force on H, away from its neighbour (kJ/mol/Å)	energy above the relaxed shape (kJ/mol)
CO/C(Cc1ccncc1)=N\C[SiH3]	Si13–H27	1.477	1.771	-277.2	50.8
C=CC[C@@H]1CCC=C[C@@H]1C(C)C	C4–H18	1.093	1.202	-243.7	14.8

CO/C(Cc1ccncc1)=N\C[SiH3]:

Positions:
C1 0.868 0.781 2.206
O2 0.694 1.404 0.939
C3 -0.474 1.223 0.265
C4 -1.426 0.150 0.716
C5 -0.928 -1.245 0.420
C6 -0.325 -1.556 -0.794
C7 0.089 -2.861 -1.028
N8 -0.056 -3.859 -0.151
C9 -0.639 -3.553 1.010
C10 -1.084 -2.278 1.338
N11 -0.745 1.910 -0.767
C12 0.223 2.904 -1.209
Si13 1.378 2.121 -2.470
H14 0.148 1.160 2.931
H15 1.869 1.045 2.527
H16 0.788 -0.302 2.133
H17 -2.351 0.328 0.169
H18 -1.647 0.240 1.779
H19 -0.180 -0.794 -1.549
H20 0.561 -3.120 -1.967
H21 -0.752 -4.367 1.715
H22 -1.547 -2.098 2.300
H23 -0.322 3.712 -1.699
H24 0.809 3.330 -0.392
H25 0.601 1.645 -3.632
H26 2.375 3.110 -2.929
H27 2.210 0.738 -1.740

Forces:
C1 -2.4 -2.0 0.1
O2 -3.3 1.2 -1.2
C3 2.9 2.0 -0.2
C4 -2.2 0.7 -3.1
C5 -1.5 -2.3 2.9
C6 -0.1 5.0 -3.8
C7 -0.4 -4.7 3.7
N8 0.2 2.2 -1.7
C9 1.1 -3.0 0.2
C10 -1.3 2.6 1.8
N11 -1.7 -0.5 2.1
C12 5.0 -11.2 4.5
Si13 115.7 -192.9 104.8
H14 1.0 -0.5 -0.1
H15 1.4 1.0 0.1
H16 0.2 0.3 0.0
H17 1.5 -0.3 1.3
H18 0.3 0.2 0.8
H19 0.9 -1.3 1.4
H20 0.6 0.3 -0.9
H21 -0.2 1.3 -1.0
H22 0.7 -0.2 -1.2
H23 2.3 -0.7 -3.7
H24 0.5 0.3 1.1
H25 5.1 -6.1 4.8
H26 3.5 -7.1 3.1
H27 -130.1 215.8 -115.5

C=CC[C@@H]1CCC=C[C@@H]1C(C)C:

Positions:
C1 3.162 -2.128 -0.331
C2 2.170 -1.524 -0.983
C3 0.851 -1.153 -0.381
C4 0.557 0.351 -0.494
C5 1.645 1.190 0.179
C6 1.767 0.863 1.664
C7 0.420 0.742 2.310
C8 -0.723 0.692 1.621
C9 -0.805 0.733 0.114
C10 -1.999 -0.074 -0.426
C11 -3.324 0.509 0.062
C12 -2.014 -0.102 -1.952
H13 3.064 -2.398 0.713
H14 4.093 -2.373 -0.822
H15 2.310 -1.268 -2.029
H16 0.065 -1.708 -0.895
H17 0.822 -1.465 0.665
H18 0.543 0.635 -1.662
H19 1.387 2.245 0.063
H20 2.604 1.033 -0.315
H21 2.323 -0.069 1.803
H22 2.351 1.633 2.171
H23 0.385 0.687 3.392
H24 -1.651 0.617 2.174
H25 -0.995 1.776 -0.182
H26 -1.920 -1.101 -0.056
H27 -3.417 1.549 -0.258
H28 -4.162 -0.045 -0.362
H29 -3.426 0.480 1.145
H30 -2.898 -0.626 -2.314
H31 -1.139 -0.594 -2.373
H32 -2.047 0.917 -2.346

Forces:
C1 2.6 -0.7 0.0
C2 -0.5 0.0 -2.1
C3 1.9 6.4 -8.2
C4 -2.3 49.3 -207.6
C5 -0.1 1.7 -10.0
C6 -5.3 -2.2 -0.3
C7 1.3 0.5 -0.4
C8 2.1 -2.1 0.2
C9 2.5 5.8 -10.9
C10 -3.4 -1.2 -2.3
C11 1.9 -0.2 -0.1
C12 0.2 0.3 0.3
H13 -0.7 -0.5 1.1
H14 -0.4 -0.1 0.1
H15 -0.9 0.8 0.6
H16 -2.0 -1.1 -0.5
H17 -0.5 1.7 0.1
H18 4.7 -57.1 236.9
H19 0.3 -0.9 0.2
H20 -0.1 0.4 -0.2
H21 0.3 -1.1 0.2
H22 1.3 2.4 0.4
H23 -0.1 0.1 0.8
H24 -0.1 0.0 -0.9
H25 0.2 -1.4 0.8
H26 -0.1 -0.1 0.3
H27 -0.5 -0.5 0.3
H28 0.1 -0.5 0.2
H29 -0.3 0.5 -0.2
H30 -0.5 -0.1 0.4
H31 -2.2 0.2 0.3
H32 0.5 -0.5 0.0